**Enthalpies of homolysis (computed, gas phase, 298.15 K, from a machine-learned potential, ±3 kJ/mol)**

COC(=O)COC(=O)c1cccc(C(=O)O)c1

bond: radicals formed; enthalpy of homolysis (kJ/mol)
C-H: COC(=O)COC(=O)c1[c]c(C(=O)O)ccc1 + [H]; 481
C-H: COC(=O)COC(=O)c1cc[c]c(C(=O)O)c1 + [H]; 477
C-H: COC(=O)COC(=O)c1[c]ccc(C(=O)O)c1 + [H]; 477
C-H: COC(=O)COC(=O)c1c[c]cc(C(=O)O)c1 + [H]; 475
O-H: COC(=O)COC(=O)c1cccc(C([O])=O)c1 + [H]; 459
C-O: COC(=O)COC(=O)c1cccc([C]=O)c1 + [OH]; 459
C-C: COC(=O)CO[C]=O + O=C(O)c1c[c]ccc1; 456
C-C: COC(=O)COC(=O)c1c[c]ccc1 + O=[C]O; 447
C-O: COC(=O)C[O] + O=[C]c1cccc(C(=O)O)c1; 428
C-O: C[O] + O=[C]COC(=O)c1cccc(C(=O)O)c1; 421
C-H: [CH2]OC(=O)COC(=O)c1cccc(C(=O)O)c1 + [H]; 419
C-H: COC(=O)[CH]OC(=O)c1cccc(C(=O)O)c1 + [H]; 388
C-C: CO[C]=O + [CH2]OC(=O)c1cccc(C(=O)O)c1; 379
C-O: [CH3] + [O]C(=O)COC(=O)c1cccc(C(=O)O)c1; 376
C-O: [CH2]C(=O)OC + [O]C(=O)c1cccc(C(=O)O)c1; 350

COC(=O)COC(=O)c1cccc(C(C)=O)c1

C-H: COC(=O)COC(=O)c1[c]ccc(C(C)=O)c1 + [H]; 477
C-H: COC(=O)COC(=O)c1c[c]cc(C(C)=O)c1 + [H]; 473
C-H: COC(=O)COC(=O)c1[c]c(C(C)=O)ccc1 + [H]; 473
C-H: COC(=O)COC(=O)c1cc[c]c(C(C)=O)c1 + [H]; 471
C-C: COC(=O)CO[C]=O + CC(=O)c1c[c]ccc1; 457
C-O: COC(=O)C[O] + CC(=O)c1cccc([C]=O)c1; 429
C-O: C[O] + CC(=O)c1cccc(C(=O)OC[C]=O)c1; 421
C-H: [CH2]OC(=O)COC(=O)c1cccc(C(C)=O)c1 + [H]; 418
C-C: COC(=O)COC(=O)c1c[c]ccc1 + C[C]=O; 411
C-H: [CH2]C(=O)c1cccc(C(=O)OCC(=O)OC)c1 + [H]; 404
C-H: COC(=O)[CH]OC(=O)c1cccc(C(C)=O)c1 + [H]; 387
C-C: CO[C]=O + [CH2]OC(=O)c1cccc(C(C)=O)c1; 379
C-O: [CH3] + CC(=O)c1cccc(C(=O)OCC([O])=O)c1; 376
C-C: COC(=O)COC(=O)c1cccc([C]=O)c1 + [CH3]; 358
C-O: [CH2]C(=O)OC + CC(=O)c1cccc(C([O])=O)c1; 350

COC(=O)COC(=O)c1cccc(C(F)(F)F)c1

C-F: COC(=O)COC(=O)c1cccc([C](F)F)c1 + [F]; 500
C-H: COC(=O)COC(=O)c1[c]c(C(F)(F)F)ccc1 + [H]; 482
C-H: COC(=O)COC(=O)c1[c]ccc(C(F)(F)F)c1 + [H]; 479
C-H: COC(=O)COC(=O)c1cc[c]c(C(F)(F)F)c1 + [H]; 478
C-H: COC(=O)COC(=O)c1c[c]cc(C(F)(F)F)c1 + [H]; 476
C-C: COC(=O)COC(=O)c1c[c]ccc1 + F[C](F)F; 461
C-C: COC(=O)CO[C]=O + FC(F)(F)c1c[c]ccc1; 456
C-O: COC(=O)C[O] + O=[C]c1cccc(C(F)(F)F)c1; 430
C-O: C[O] + O=[C]COC(=O)c1cccc(C(F)(F)F)c1; 421
C-H: [CH2]OC(=O)COC(=O)c1cccc(C(F)(F)F)c1 + [H]; 419
C-H: COC(=O)[CH]OC(=O)c1cccc(C(F)(F)F)c1 + [H]; 389
C-C: CO[C]=O + [CH2]OC(=O)c1cccc(C(F)(F)F)c1; 380
C-O: [CH3] + [O]C(=O)COC(=O)c1cccc(C(F)(F)F)c1; 377
C-O: [CH2]C(=O)OC + [O]C(=O)c1cccc(C(F)(F)F)c1; 352

COC(=O)COC(=O)c1cccc(C)c1

C-H: COC(=O)COC(=O)c1[c]ccc(C)c1 + [H]; 477
C-H: COC(=O)COC(=O)c1[c]c(C)ccc1 + [H]; 475
C-H: COC(=O)COC(=O)c1c[c]cc(C)c1 + [H]; 472
C-H: COC(=O)COC(=O)c1cc[c]c(C)c1 + [H]; 471
C-C: COC(=O)CO[C]=O + Cc1c[c]ccc1; 456
C-C: COC(=O)COC(=O)c1c[c]ccc1 + [CH3]; 434
C-O: COC(=O)C[O] + Cc1cccc([C]=O)c1; 426
C-O: C[O] + Cc1cccc(C(=O)OC[C]=O)c1; 420
C-H: [CH2]OC(=O)COC(=O)c1cccc(C)c1 + [H]; 418
C-H: COC(=O)[CH]OC(=O)c1cccc(C)c1 + [H]; 386
C-C: CO[C]=O + [CH2]OC(=O)c1cccc(C)c1; 378
C-H: [CH2]c1cccc(C(=O)OCC(=O)OC)c1 + [H]; 377
C-O: [CH3] + Cc1cccc(C(=O)OCC([O])=O)c1; 374
C-O: [CH2]C(=O)OC + Cc1cccc(C([O])=O)c1; 346

COC(=O)COC(=O)c1cccc(C2CC2)c1

C-H: COC(=O)COC(=O)c1[c]ccc(C2CC2)c1 + [H]; 478
C-C: COC(=O)COC(=O)c1c[c]ccc1 + [CH]1CC1; 474
C-H: COC(=O)COC(=O)c1[c]c(C2CC2)ccc1 + [H]; 474
C-H: COC(=O)COC(=O)c1c[c]cc(C2CC2)c1 + [H]; 472
C-H: COC(=O)COC(=O)c1cc[c]c(C2CC2)c1 + [H]; 470
C-C: COC(=O)CO[C]=O + [c]1cccc(C2CC2)c1; 457
C-H: COC(=O)COC(=O)c1cccc(C2[CH]C2)c1 + [H]; 453
C-O: COC(=O)C[O] + O=[C]c1cccc(C2CC2)c1; 426
C-O: C[O] + O=[C]COC(=O)c1cccc(C2CC2)c1; 419
C-H: [CH2]OC(=O)COC(=O)c1cccc(C2CC2)c1 + [H]; 418
C-H: COC(=O)COC(=O)c1cccc([C]2CC2)c1 + [H]; 411
C-H: COC(=O)[CH]OC(=O)c1cccc(C2CC2)c1 + [H]; 390
C-C: CO[C]=O + [CH2]OC(=O)c1cccc(C2CC2)c1; 378
C-O: [CH3] + [O]C(=O)COC(=O)c1cccc(C2CC2)c1; 374
C-O: [CH2]C(=O)OC + [O]C(=O)c1cccc(C2CC2)c1; 346

COC(=O)COC(=O)c1cccc(C=O)c1

C-H: COC(=O)COC(=O)c1[c]c(C=O)ccc1 + [H]; 479
C-H: COC(=O)COC(=O)c1[c]ccc(C=O)c1 + [H]; 477
C-H: COC(=O)COC(=O)c1cc[c]c(C=O)c1 + [H]; 476
C-H: COC(=O)COC(=O)c1c[c]cc(C=O)c1 + [H]; 474
C-C: COC(=O)CO[C]=O + O=Cc1c[c]ccc1; 456
C-O: COC(=O)C[O] + O=[C]c1cccc(C=O)c1; 429
C-O: C[O] + O=[C]COC(=O)c1cccc(C=O)c1; 421
C-H: [CH2]OC(=O)COC(=O)c1cccc(C=O)c1 + [H]; 419
C-C: COC(=O)COC(=O)c1c[c]ccc1 + [CH]=O; 414
C-H: COC(=O)[CH]OC(=O)c1cccc(C=O)c1 + [H]; 390
C-H: COC(=O)COC(=O)c1cccc([C]=O)c1 + [H]; 382
C-C: CO[C]=O + [CH2]OC(=O)c1cccc(C=O)c1; 380
C-O: [CH3] + [O]C(=O)COC(=O)c1cccc(C=O)c1; 377
C-O: [CH2]C(=O)OC + [O]C(=O)c1cccc(C=O)c1; 351